Enthalpies of isomers (computed, isolated molecules, 298.15 K, from a machine-learned potential, ±0.009 eV):

C8H10FN3O:

isomer	enthalpy above the lowest of these (eV)
C[C@]1(F)N[C@@H]1NC(=O)c1ccc[nH]1	0.000
C[C@]1(F)N[C@H]1NC(=O)c1ccc[nH]1	0.012

C6H12ClNO2:

isomer	enthalpy above the lowest of these (eV)
CN1C[C@](C)(O)CO[C@H]1Cl	0.000
CN1C[C@](C)(O)CO[C@@H]1Cl	0.114